Electron affinities of radicals (calculated, isolated molecules, 298.15 K, ±2 kJ/mol)

radical	anion	electron affinity (kJ/mol)
CC(CCCO)c1cnnn1C[O]	CC(CCCO)c1cnnn1C[O-]	355.3
CC(CCC[O])c1nnns1	CC(CCC[O-])c1nnns1	279.6